Conformers (calculated, gas phase, atoms numbered as in the SMILES, hydrogens last, from a machine-learned potential, ±0.1 kcal/mol):

CC(=O)C/C(O)=C/O

conformer  shape                                                                                                   relative energy (kcal/mol)
1          C1-C2-C4-C5 158°; C2-C4-C5-O6 55°; C4-C5-O6-H14 -43°; C5-C7-O8-H16 -2°; hydrogen bond O6-H···O3 1.94 Å  0.00
2          C1-C2-C4-C5 -36°; C2-C4-C5-O6 -62°; C4-C5-O6-H14 -180°; C5-C7-O8-H16 -146°                              3.34
3          C1-C2-C4-C5 -73°; C2-C4-C5-O6 77°; C4-C5-O6-H14 -179°; C5-C7-O8-H16 -172°                               3.70
4          C1-C2-C4-C5 65°; C2-C4-C5-O6 -79°; C4-C5-O6-H14 179°; C5-C7-O8-H16 173°                                 3.72
5          C1-C2-C4-C5 -88°; C2-C4-C5-O6 158°; C4-C5-O6-H14 176°; C5-C7-O8-H16 152°                                4.47

CC(=O)C/C(O)=C\O

conformer  shape                                                                                                      relative energy (kcal/mol)
1          C1-C2-C4-C5 -94°; C2-C4-C5-O6 108°; C4-C5-O6-H14 -174°; C5-C7-O8-H16 29°; hydrogen bond O8-H···O3 1.91 Å   0.00
2          C1-C2-C4-C5 -162°; C2-C4-C5-O6 -53°; C4-C5-O6-H14 44°; C5-C7-O8-H16 -163°; hydrogen bond O6-H···O3 1.94 Å  0.04
3          C1-C2-C4-C5 90°; C2-C4-C5-O6 -103°; C4-C5-O6-H14 -61°; C5-C7-O8-H16 -24°; hydrogen bond O8-H···O3 1.91 Å   1.22
4          C1-C2-C4-C5 -131°; C2-C4-C5-O6 -62°; C4-C5-O6-H14 38°; C5-C7-O8-H16 9°; hydrogen bond O6-H···O3 1.96 Å     2.47
5          C1-C2-C4-C5 -116°; C2-C4-C5-O6 -64°; C4-C5-O6-H14 34°; C5-C7-O8-H16 7°; hydrogen bond O6-H···O3 2.00 Å     2.55

CC(=O)C/C(O)=C/c1ccco1

conformer  shape                                                                                                   relative energy (kcal/mol)
1          C1-C2-C4-C5 38°; C2-C4-C5-O6 63°; C4-C5-O6-H18 180°; C5-C7-C8-C9 -180°                                  0.00
2          C1-C2-C4-C5 77°; C2-C4-C5-O6 -80°; C4-C5-O6-H18 178°; C5-C7-C8-C9 -179°                                 0.23
3          C1-C2-C4-C5 -132°; C2-C4-C5-O6 -52°; C4-C5-O6-H18 22°; C5-C7-C8-C9 -2°; hydrogen bond O6-H···O3 1.88 Å  0.55
4          C1-C2-C4-C5 122°; C2-C4-C5-O6 55°; C4-C5-O6-H18 -19°; C5-C7-C8-C9 1°; hydrogen bond O6-H···O3 1.92 Å    0.57
5          C1-C2-C4-C5 81°; C2-C4-C5-O6 -150°; C4-C5-O6-H18 -177°; C5-C7-C8-C9 -179°                               0.84

CC(=O)C/C=C(/C)O

conformer  shape                                                                                relative energy (kcal/mol)
1          C1-C2-C4-C5 96°; C2-C4-C5-C6 68°; C5-C6-O8-H18 -20°; hydrogen bond O8-H···O3 1.86 Å  0.00
2          C1-C2-C4-C5 -79°; C2-C4-C5-C6 102°; C5-C6-O8-H18 173°                                4.02
3          C1-C2-C4-C5 -174°; C2-C4-C5-C6 143°; C5-C6-O8-H18 -175°                              4.49

CC(=O)C/C=C(/O)CBr

conformer  shape                                                                    relative energy (kcal/mol)
1          C1-C2-C4-C5 78°; C2-C4-C5-C6 75°; C5-C6-O7-H16 -155°; C5-C6-C8-Br9 127°  0.00
2          C1-C2-C4-C5 86°; C2-C4-C5-C6 -118°; C5-C6-O7-H16 -6°; C5-C6-C8-Br9 100°  0.65

CC(=O)C/C=C(\O)CBr

conformer  shape                                                                                                    relative energy (kcal/mol)
1          C1-C2-C4-C5 97°; C2-C4-C5-C6 66°; C5-C6-O7-H16 -22°; C5-C6-C8-Br9 109°; hydrogen bond O7-H···O3 1.83 Å   0.00
2          C1-C2-C4-C5 -99°; C2-C4-C5-C6 -67°; C5-C6-O7-H16 19°; C5-C6-C8-Br9 108°; hydrogen bond O7-H···O3 1.84 Å  0.46
3          C1-C2-C4-C5 -81°; C2-C4-C5-C6 105°; C5-C6-O7-H16 -160°; C5-C6-C8-Br9 127°                                2.51